## Bond lengths and angles, calculated (isolated molecules, atoms numbered as in the SMILES, hydrogens last)

### C=CO[C@@H](/C=C\C1CC1)[Si](C)(C)C

bond: length (Å)
C1=C2: 1.334
C2-O3: 1.356
O3-C4: 1.438
C4-C5: 1.496
C5=C6: 1.338
C6-C7: 1.473
C7-C8: 1.510
C8-C9: 1.497
C4-Si10: 1.904
Si10-C11: 1.864
Si10-C12: 1.867
Si10-C13: 1.864
C9-C7: 1.511

angle: value (degrees)
C1-C2-O3: 128.1
C2-O3-C4: 116.7
O3-C4-C5: 111.3
O3-C4-Si10: 105.7
C5-C4-Si10: 111.4
C4-C5-C6: 126.4
C5-C6-C7: 126.3
C6-C7-C8: 118.5
C6-C7-C9: 118.8
C8-C7-C9: 59.4
C7-C8-C9: 60.3
C8-C9-C7: 60.3
C4-Si10-C11: 108.4
C4-Si10-C12: 107.6

### CN(C)c1cccc2nc(NN)ncc12

bond: length (Å)
C1-N2: 1.450
N2-C3: 1.461
N2-C4: 1.412
C4:C5: 1.380
C5:C6: 1.411
C6:C7: 1.371
C7:C8: 1.412
C8:N9: 1.363
N9:C10: 1.313
C10-N11: 1.366
N11-N12: 1.404
C10:N13: 1.369
N13:C14: 1.307
C14:C15: 1.418
C15:C4: 1.426
C15:C8: 1.411

angle: value (degrees)
C1-N2-C3: 110.3
C1-N2-C4: 115.4
C3-N2-C4: 113.8
N2-C4-C5: 123.4
N2-C4-C15: 118.2
C5-C4-C15: 118.3
C4-C5-C6: 120.5
C5-C6-C7: 121.8
C6-C7-C8: 119.1
C7-C8-N9: 119.2
C7-C8-C15: 119.4
N9-C8-C15: 121.4
C8-N9-C10: 116.3
N9-C10-N11: 119.0

### C=C[C@@H](S/C=C/CCO)B(O)O

bond: length (Å)
C1=C2: 1.333
C2-C3: 1.494
C3-S4: 1.851
S4-C5: 1.767
C5=C6: 1.334
C6-C7: 1.495
C7-C8: 1.526
C8-O9: 1.425
C3-B10: 1.587
B10-O11: 1.362
B10-O12: 1.359

angle: value (degrees)
C1-C2-C3: 123.6
C2-C3-S4: 106.5
C2-C3-B10: 113.2
S4-C3-B10: 108.1
C3-S4-C5: 99.8
S4-C5-C6: 122.1
C5-C6-C7: 123.7
C6-C7-C8: 110.7
C7-C8-O9: 112.3
C3-B10-O11: 117.8
C3-B10-O12: 123.9
O11-B10-O12: 118.3

### C=C[C@@H](S/C=C\CCO)B(O)O

bond: length (Å)
C1=C2: 1.334
C2-C3: 1.492
C3-S4: 1.830
S4-C5: 1.756
C5=C6: 1.337
C6-C7: 1.495
C7-C8: 1.526
C8-O9: 1.414
C3-B10: 1.591
B10-O11: 1.361
B10-O12: 1.356

angle: value (degrees)
C1-C2-C3: 123.8
C2-C3-S4: 110.6
C2-C3-B10: 115.4
S4-C3-B10: 107.9
C3-S4-C5: 99.2
S4-C5-C6: 124.6
C5-C6-C7: 127.0
C6-C7-C8: 110.2
C7-C8-O9: 112.4
C3-B10-O11: 122.2
C3-B10-O12: 118.3
O11-B10-O12: 119.4